# Calculated bond lengths and angles of CN(C)[C@@](N)(Oc1nc(N)n(C#C/C=N\O)n1)c1cc(N)nnn1 (isolated molecules, atoms numbered as in the SMILES, hydrogens last)

bond: length (Å)
- C1-N2: 1.461
- N2-C3: 1.457
- N2-C4: 1.452
- C4-N5: 1.427
- C4-O6: 1.442
- O6-C7: 1.329
- C7:N8: 1.375
- N8:C9: 1.312
- C9-N10: 1.352
- C9:N11: 1.364
- N11-C12: 1.333
- C12#C13: 1.209
- C13-C14: 1.415
- C14=N15: 1.285
- N15-O16: 1.401
- N11:N17: 1.391
- C4-C18: 1.527
- C18:C19: 1.373
- C19:C20: 1.393
- C20-N21: 1.362
- C20:N22: 1.341
- N22:N23: 1.320
- N23:N24: 1.314
- N17:C7: 1.309
- N24:C18: 1.346

angle: value (degrees)
- C1-N2-C3: 109.7
- C1-N2-C4: 114.5
- C3-N2-C4: 113.9
- N2-C4-N5: 108.5
- N2-C4-O6: 102.7
- N2-C4-C18: 112.4
- N5-C4-O6: 113.2
- N5-C4-C18: 109.7
- O6-C4-C18: 110.2
- C4-O6-C7: 118.1
- O6-C7-N8: 123.3
- O6-C7-N17: 119.5
- N8-C7-N17: 117.2
- C7-N8-C9: 102.3